Reaction energies, calculated (gas phase, 298.15 K, ±0.03 eV)

reaction                                                      reaction enthalpy (eV)
CC(C)CCCCCN(C)C + C -> CCCCCC(C)C + CN(C)C                    0.154
CC(C)CCCCCN(C)C + C -> CCC + CCCCCCN(C)C                      0.175
CC(C)CCCCCN(C)C + ClCl -> CC(C)CC(Cl)CCCN(C)C + Cl            -1.434
CC(C)CCCCCN(C)C + ClCl -> CC(C)CCC(Cl)CCN(C)C + Cl            -1.410
CC(C)CCCCCS + ClCl -> CC(C)C(Cl)CCCCS + Cl                    -1.373
CC(C)CCCCCS + C -> CCC + CCCCCCS                              0.165
CC(C)CCCCCS + C -> CCC(C)C + CCCCS                            0.113
CC(C)CCCCCS + ClCl -> CC(C)CC(Cl)CCCS + Cl                    -1.418
CC(C)CCCCCS(C)(=O)=O + C -> CC(C)C + CCCCCS(C)(=O)=O          0.095
CC(C)CCCCCS(C)(=O)=O + ClCl -> CC(C)(Cl)CCCCCS(C)(=O)=O + Cl  -1.454
CC(C)CCCCCS(C)(=O)=O + ClCl -> CC(C)CCCCC(Cl)S(C)(=O)=O + Cl  -1.141
CCCCCCCC(=O)O -> CCCCCCC + O=C=O                              -0.299
CCCCCCCC(=O)O + ClCl -> CCCCCCC(Cl)C(=O)O + Cl                -1.126
CCCCCCCC(=O)O + ClCl -> O=C(O)CCCCCCCCl + Cl                  -1.249
CCCCCCCC(=O)O + CO -> CCCCCCCC(=O)OC + O                      -0.236
CCCCCCCC(=O)O + C -> CC + CCCCCCC(=O)O                        0.115
CCCCCCCC(=O)O + CN -> CCCCCCCC(=O)NC + O                      -0.277
CCCCCCCC(=O)O + C -> CCC + CCCCCC(=O)O                        0.096
CCCCCCCC(C)(C)C + ClCl -> CC(C)(C)CCCCCCCCl + Cl              -1.240
CCCCCCCC(C)(C)C + C -> CCC(C)(C)C + CCCCCC                    0.098
CCCCCCCC(C)(C)C + ClCl -> CCCCCC(Cl)CC(C)(C)C + Cl            -1.341
CCCCCCCC(C)(C)C + C -> CC + CCCCCCCC(C)C                      0.185
CCCCCCCC(N)=O + ClCl -> NC(=O)CCCCCCCCl + Cl                  -1.264
CCCCCCCC(N)=O + C -> CC(N)=O + CCCCCCC                        0.103
CCCCCCCC(N)=O + ClCl -> CCCCC(Cl)CCC(N)=O + Cl                -1.451
CCCCCCCC(N)=O + C -> CCC + CCCCCC(N)=O                        0.086
CCCCCCCC(N)=O + O -> CCCCCCCC(=O)O + N                        0.013